Reaction energies (computed, gas phase, 298.15 K, ±0.03 eV):

reaction	type	reaction enthalpy (eV)	Gibbs energy of reaction (eV)	log10 K
CS(=O)(=O)c1cnco1 + nitric acid (O[N+](=O)[O-]) -> CS(=O)(=O)c1cnc([N+](=O)[O-])o1 + water (O)	nitration of the aromatic ring with nitric acid	-0.721	-0.665	11.2
CS(=O)(=O)c1cnco1 + chlorine (ClCl) -> CS(=O)(=O)c1ocnc1Cl + hydrogen chloride (Cl)	chlorination of the aromatic ring	-1.043	-1.010	17.1
CS(=O)(=O)c1cnco1 + chlorine (ClCl) -> CS(=O)(=O)c1cnc(Cl)o1 + hydrogen chloride (Cl)	chlorination of the aromatic ring	-1.092	-1.067	18.0
CS(=O)(=O)c1cnco1 + chlorine (ClCl) -> O=S(=O)(CCl)c1cnco1 + hydrogen chloride (Cl)	chlorination of a saturated carbon	-0.972	-0.949	16.0
CS(=O)c1cnco1 + chlorine (ClCl) -> CS(=O)c1cnc(Cl)o1 + hydrogen chloride (Cl)	chlorination of the aromatic ring	-1.104	-1.081	18.3
CS(=O)c1cnco1 + nitric acid (O[N+](=O)[O-]) -> CS(=O)c1ocnc1[N+](=O)[O-] + water (O)	nitration of the aromatic ring with nitric acid	-0.984	-0.908	15.3
CS(=O)c1cnco1 + nitric acid (O[N+](=O)[O-]) -> CS(=O)c1cnc([N+](=O)[O-])o1 + water (O)	nitration of the aromatic ring with nitric acid	-0.785	-0.731	12.4
CS(=O)c1cnco1 + chlorine (ClCl) -> O=S(CCl)c1cnco1 + hydrogen chloride (Cl)	chlorination of a saturated carbon	-1.075	-1.054	17.8
C[Si](C)(C)c1cnco1 + nitric acid (O[N+](=O)[O-]) -> C[Si](C)(C)c1cnc([N+](=O)[O-])o1 + water (O)	nitration of the aromatic ring with nitric acid	-0.873	-0.812	13.7
C[Si](C)(C)c1cnco1 + nitric acid (O[N+](=O)[O-]) -> C[Si](C)(C)c1ocnc1[N+](=O)[O-] + water (O)	nitration of the aromatic ring with nitric acid	-1.170	-1.081	18.3
C[Si](C)(C)c1cnco1 + chlorine (ClCl) -> C[Si](C)(CCl)c1cnco1 + hydrogen chloride (Cl)	chlorination of a saturated carbon	-1.093	-1.076	18.2
C[Si](C)(C)c1cnco1 + chlorine (ClCl) -> C[Si](C)(C)c1cnc(Cl)o1 + hydrogen chloride (Cl)	chlorination of the aromatic ring	-1.139	-1.111	18.8
Cc1ccc(-c2cnco2)cc1 + nitric acid (O[N+](=O)[O-]) -> Cc1ccc(-c2ocnc2[N+](=O)[O-])cc1 + water (O)	nitration of the aromatic ring with nitric acid	-1.004	-0.930	15.7
Cc1ccc(-c2cnco2)cc1 + chlorine (ClCl) -> Cc1ccc(-c2ocnc2Cl)cc1 + hydrogen chloride (Cl)	chlorination of the aromatic ring	-1.155	-1.120	18.9
Cc1ccc(-c2cnco2)cc1 + chlorine (ClCl) -> ClCc1ccc(-c2cnco2)cc1 + hydrogen chloride (Cl)	chlorination of a saturated carbon	-1.170	-1.124	19.0
Cc1ccc(-c2cnco2)cc1 + chlorine (ClCl) -> Cc1ccc(-c2cnco2)cc1Cl + hydrogen chloride (Cl)	chlorination of the aromatic ring	-1.299	-1.248	21.1
Cc1cnco1 + chlorine (ClCl) -> ClCc1cnco1 + hydrogen chloride (Cl)	chlorination of a saturated carbon	-1.076	-1.062	17.9
Cc1cnco1 + nitric acid (O[N+](=O)[O-]) -> Cc1ocnc1[N+](=O)[O-] + water (O)	nitration of the aromatic ring with nitric acid	-1.111	-1.074	18.2
Cc1cnco1 + chlorine (ClCl) -> Cc1cnc(Cl)o1 + hydrogen chloride (Cl)	chlorination of the aromatic ring	-1.126	-1.106	18.7
ClCc1cnco1 + water (O) -> OCc1cnco1 + hydrogen chloride (Cl)	exchange of chlorine for hydroxyl	0.225	0.245	-4.1
ClCc1cnco1 + methane (C) -> chloromethane (CCl) + Cc1cnco1	exchange of groups with methane	0.032	-0.020	0.3
ClCc1cnco1 + nitric acid (O[N+](=O)[O-]) -> O=[N+]([O-])c1ncoc1CCl + water (O)	nitration of the aromatic ring with nitric acid	-1.048	-0.983	16.6
ClCc1cnco1 + chlorine (ClCl) -> ClC(Cl)c1cnco1 + hydrogen chloride (Cl)	chlorination of a saturated carbon	-1.037	-1.011	17.1